## Computed conformers (isolated molecules, atoms numbered as in the SMILES, hydrogens last, from a machine-learned potential, ±0.4 kJ/mol)

### CC(C)[C@@H]1C[C@@H]1/C=C/c1ccc(C(F)(F)F)cc1

conformer: shape, relative energy (kJ/mol)
1: C1-C2-C4-C5 -85°; C5-C6-C7-C8 147°; C7-C8-C9-C10 171°; C11-C12-C13-F14 128°, 0.0
2: C1-C2-C4-C5 -86°; C5-C6-C7-C8 148°; C7-C8-C9-C10 11°; C11-C12-C13-F14 110°, 0.3
3: C1-C2-C4-C5 -83°; C5-C6-C7-C8 15°; C7-C8-C9-C10 17°; C11-C12-C13-F14 -119°, 3.8
4: C1-C2-C4-C5 7°; C5-C6-C7-C8 30°; C7-C8-C9-C10 18°; C11-C12-C13-F14 113°, 18.4

### CC(C)[C@@H]1C[C@@H]1/C=C\c1ccc(C(F)(F)F)cc1

1: C1-C2-C4-C5 -85°; C5-C6-C7-C8 163°; C7-C8-C9-C10 38°; C11-C12-C13-F14 97°, 0.0
2: C1-C2-C4-C5 -86°; C5-C6-C7-C8 134°; C7-C8-C9-C10 142°; C11-C12-C13-F14 -149°, 2.9
3: C1-C2-C4-C5 152°; C5-C6-C7-C8 132°; C7-C8-C9-C10 144°; C11-C12-C13-F14 9°, 2.9
4: C1-C2-C4-C5 150°; C5-C6-C7-C8 134°; C7-C8-C9-C10 140°; C11-C12-C13-F14 68°, 3.0
5: C1-C2-C4-C5 159°; C5-C6-C7-C8 46°; C7-C8-C9-C10 34°; C11-C12-C13-F14 111°, 7.4

### CC(C)[C@@H]1C[C@H]1/C=C/c1ccc(C(F)(F)F)cc1

1: C1-C2-C4-C5 -84°; C5-C6-C7-C8 -147°; C7-C8-C9-C10 170°; C11-C12-C13-F14 -105°, 0.0
2: C1-C2-C4-C5 -83°; C5-C6-C7-C8 -16°; C7-C8-C9-C10 160°; C11-C12-C13-F14 54°, 5.6
3: C1-C2-C4-C5 -81°; C5-C6-C7-C8 94°; C7-C8-C9-C10 -157°; C11-C12-C13-F14 41°, 6.3
4: C1-C2-C4-C5 -83°; C5-C6-C7-C8 57°; C7-C8-C9-C10 12°; C11-C12-C13-F14 -140°, 7.4
5: C1-C2-C4-C5 42°; C5-C6-C7-C8 47°; C7-C8-C9-C10 18°; C11-C12-C13-F14 95°, 14.3

### CC(C)[C@@H]1C[C@H]1/C=C\c1ccc(C(F)(F)F)cc1

1: C1-C2-C4-C5 152°; C5-C6-C7-C8 -137°; C7-C8-C9-C10 41°; C11-C12-C13-F14 167°, 0.0
2: C1-C2-C4-C5 156°; C5-C6-C7-C8 -151°; C7-C8-C9-C10 -42°; C11-C12-C13-F14 33°, 0.1
3: C1-C2-C4-C5 156°; C5-C6-C7-C8 -151°; C7-C8-C9-C10 140°; C11-C12-C13-F14 70°, 0.1
4: C1-C2-C4-C5 42°; C5-C6-C7-C8 -155°; C7-C8-C9-C10 141°; C11-C12-C13-F14 28°, 5.2